**Proton affinities, calculated (isolated molecules, 298.15 K, ±1.7 kJ/mol)**

N#CCC1CN1

ion formed: atom | proton affinity (kJ/mol)
N#CCC1C[NH2+]1: N | 888.6
[NH+]#CCC1CN1: N | 802.9

C#CCO[SiH3]

C#CC[OH+][SiH3]: O | 780.8

NCOCO

[NH3+]COCO: N | 909.6

NCC1CCNCC1N

NCC1CC[NH2+]CC1N: N | 997.6
NCC1CCNCC1[NH3+]: N | 994.7
NC1CNCCC1C[NH3+]: N | 991.9